Calculated heats of reaction (isolated molecules, 298.15 K, machine-learned potential, ±1.3 kcal/mol)

reaction: type | heat of reaction (kcal/mol)
O=S(=O)(C1CCc2[nH]c(Cl)cc2C1)C(Cc1ncn[nH]1)c1nncs1 + hydrogen chloride (Cl) → O=S(=O)(C1CCc2[nH]ccc2C1)C(Cc1ncn[nH]1)c1nncs1 + chlorine (ClCl): reverse of the chlorination of the aromatic ring | 26.6
O=[N+]([O-])c1nnc(C(Cc2ncn[nH]2)S(=O)(=O)C2CCc3[nH]ccc3C2)s1 + water (O) → O=S(=O)(C1CCc2[nH]ccc2C1)C(Cc1ncn[nH]1)c1nncs1 + nitric acid (O[N+](=O)[O-]): reverse of the nitration of the aromatic ring with nitric acid | 19.9